# Computed reaction enthalpies from bond strengths (gas phase, 298.15 K, bond dissociation enthalpies in kJ/mol, ±2 kJ/mol)

CSc1cc([N+](=O)[O-])[nH]n1 + chloromethane (CCl) -> methane (C) + CSc1n[nH]c([N+](=O)[O-])c1Cl; broken H-C in CSc1cc([N+](=O)[O-])[nH]n1 515, C-Cl in chloromethane (CCl) 350; formed H-C in methane (C) 438, C-Cl in CSc1n[nH]c([N+](=O)[O-])c1Cl 423; ΔH 865 - 861 = 4 kJ/mol

CSc1cc[nH]n1 + chloromethane (CCl) -> methane (C) + CSc1cc(Cl)[nH]n1; broken H-C in CSc1cc[nH]n1 499, C-Cl in chloromethane (CCl) 350; formed H-C in methane (C) 438, C-Cl in CSc1cc(Cl)[nH]n1 420; ΔH 849 - 858 = -9 kJ/mol